## Calculated vibrations (gas phase, harmonic)

### CO[C@]1(S)CC[C@](NC(C)=O)(S(N)(=O)=O)N(B(O)O)C1, C8H18BN3O6S2

Frequencies (harmonic, cm-1): 31, 69, 78, 84, 89, 100, 107, 116, 127, 136, 148, 169, 176, 212, 226, 231, 254, 271, 279, 299, 314, 333, 344, 354, 396, 403, 428, 435, 466, 485, 497, 525, 529, 539, 544, 586, 598, 606, 622, 640, 678, 703, 705, 724, 789, 828, 861, 885, 905, 945, 974, 992, 1008, 1023, 1029, 1060, 1076, 1103, 1114, 1122, 1132, 1164, 1179, 1184, 1188, 1206, 1214, 1239, 1254, 1282, 1301, 1323, 1363, 1374, 1376, 1398, 1403, 1451, 1464, 1476, 1476, 1489, 1493, 1495, 1505, 1518, 1523, 1528, 1563, 1746, 2708, 3026, 3054, 3059, 3069, 3074, 3094, 3122, 3127, 3132, 3151, 3170, 3193, 3489, 3585, 3612, 3766, 3879
Zero-point energy: 187.3 kcal/mol
Entropy at 298.15 K (vibrations below 60 cm^-1 counted as 60): 633.5 J/(mol K)
Rotational constants (GHz): 0.464, 0.234, 0.214

### CO[C@]1(S)CCC[C@H](CO)C[C@H]1S[C@H]1Cc2cnc(N)nc2C1, C16H25N3O2S2

Frequencies (harmonic, cm-1): 13, 20, 39, 50, 77, 97, 112, 126, 134, 145, 165, 172, 200, 212, 218, 226, 242, 247, 260, 289, 295, 298, 307, 336, 342, 356, 392, 404, 411, 431, 456, 465, 478, 488, 508, 520, 534, 571, 590, 608, 646, 697, 770, 777, 797, 808, 810, 819, 839, 847, 886, 908, 919, 920, 938, 954, 962, 970, 970, 1012, 1023, 1040, 1063, 1067, 1078, 1090, 1098, 1112, 1136, 1151, 1159, 1177, 1183, 1184, 1188, 1198, 1213, 1231, 1234, 1247, 1257, 1262, 1267, 1298, 1300, 1308, 1314, 1331, 1344, 1348, 1369, 1376, 1378, 1392, 1402, 1405, 1410, 1420, 1470, 1472, 1476, 1483, 1486, 1488, 1496, 1497, 1507, 1511, 1513, 1523, 1613, 1636, 1657, 2690, 3008, 3014, 3025, 3028, 3030, 3031, 3038, 3040, 3048, 3067, 3076, 3077, 3079, 3084, 3090, 3090, 3091, 3096, 3121, 3145, 3163, 3610, 3741, 3838
Zero-point energy: 253.4 kcal/mol
Entropy at 298.15 K (vibrations below 60 cm^-1 counted as 60): 664.6 J/(mol K)
Rotational constants (GHz): 0.401, 0.105, 0.093

### CO[C@]1(S)CCC[C@H](CO)C[C@@H]1S[C@@H]1Cc2cnc(N)nc2C1, C16H25N3O2S2

Frequencies (harmonic, cm-1): 25, 32, 45, 52, 84, 104, 111, 126, 136, 151, 165, 171, 188, 191, 209, 226, 236, 263, 272, 306, 311, 327, 338, 343, 351, 370, 374, 388, 394, 428, 433, 452, 467, 474, 498, 504, 546, 563, 572, 612, 644, 686, 768, 780, 807, 810, 814, 817, 841, 851, 873, 889, 909, 922, 931, 955, 964, 971, 986, 1028, 1040, 1056, 1061, 1074, 1094, 1095, 1098, 1105, 1130, 1147, 1149, 1168, 1180, 1184, 1197, 1209, 1216, 1218, 1231, 1254, 1258, 1262, 1267, 1280, 1302, 1306, 1322, 1326, 1336, 1342, 1354, 1374, 1375, 1389, 1397, 1400, 1408, 1418, 1470, 1471, 1479, 1484, 1488, 1490, 1494, 1499, 1506, 1508, 1512, 1523, 1612, 1636, 1657, 2670, 3007, 3013, 3020, 3024, 3034, 3041, 3043, 3049, 3050, 3052, 3059, 3066, 3085, 3086, 3092, 3095, 3097, 3099, 3115, 3148, 3164, 3612, 3743, 3862
Zero-point energy: 253.4 kcal/mol
Entropy at 298.15 K (vibrations below 60 cm^-1 counted as 60): 662.1 J/(mol K)
Rotational constants (GHz): 0.357, 0.134, 0.111